Bonds broken and formed, computed (isolated molecules, 298.15 K, bond dissociation enthalpies in kJ/mol, from a machine-learned potential, ±3 kJ/mol):

COC(=O)c1ccc2nc(Br)[nH]c2c1 + hydrogen chloride, Cl -> Clc1ccc2nc(Br)[nH]c2c1 + methyl formate, COC=O; broken C-C in COC(=O)c1ccc2nc(Br)[nH]c2c1 456, Cl-H in hydrogen chloride, Cl 431; formed C-Cl in Clc1ccc2nc(Br)[nH]c2c1 405, C-H in methyl formate, COC=O 416; ΔH 887 - 821 = 66 kJ/mol